Proton affinities, calculated (isolated molecules, 298.15 K, ±2 kJ/mol):

CN(Cc1ccccc1)C(=O)CF

| ion formed | atom | proton affinity (kJ/mol) |
| --- | --- | --- |
| CN(Cc1ccccc1)C(=[OH+])CF | O | 907.9 |

CN(Cc1ccccc1)C(=O)CO

| ion formed | atom | proton affinity (kJ/mol) |
| --- | --- | --- |
| CN(Cc1ccccc1)C(=[OH+])CO | O | 918.8 |

CN(Cc1ccccc1)C(=O)CS(C)(=O)=O

| ion formed | atom | proton affinity (kJ/mol) |
| --- | --- | --- |
| CN(Cc1ccccc1)C(=[OH+])CS(C)(=O)=O | O | 910.8 |

CN(Cc1ccco1)C(=O)CCCO

| ion formed | atom | proton affinity (kJ/mol) |
| --- | --- | --- |
| CN(Cc1ccco1)C(=[OH+])CCCO | O | 963.9 |

CN(Cc1ccco1)C(=O)CS

| ion formed | atom | proton affinity (kJ/mol) |
| --- | --- | --- |
| CN(Cc1ccco1)C(=[OH+])CS | O | 923.8 |
| CN(Cc1ccco1)C(=O)C[SH2+] | S | 831.0 |

CN(Cc1ccco1)C(=O)Cc1ccc(Cl)cc1

| ion formed | atom | proton affinity (kJ/mol) |
| --- | --- | --- |
| CN(Cc1ccco1)C(=[OH+])Cc1ccc(Cl)cc1 | O | 933.5 |

CN(Cc1cccs1)C(=O)CC1CC1

| ion formed | atom | proton affinity (kJ/mol) |
| --- | --- | --- |
| CN(Cc1cccs1)C(=[OH+])CC1CC1 | O | 943.7 |

CN(Cc1cccs1)C(=O)CC1CO1

| ion formed | atom | proton affinity (kJ/mol) |
| --- | --- | --- |
| CN(Cc1cccs1)C(=[OH+])CC1CO1 | O | 945.3 |